## Proton affinities of C#Cc1ncc(C(N)=O)cn1 (calculated, gas phase, 298.15 K, from a machine-learned potential, ±2 kJ/mol)

ion formed               atom  proton affinity (kJ/mol)
C#Cc1ncc(C(N)=O)c[nH+]1  N     891
C#Cc1ncc(C(N)=[OH+])cn1  O     845